Conformers (calculated, isolated molecules, atoms numbered as in the SMILES, hydrogens last, ±0.4 kJ/mol)

**CO[C@]12CCC[C@H](O)O[C@H]1CCN2[C@](C)(c1ncsn1)N(C)C**

| conformer | shape | energy above the lowest (kJ/mol) |
| --- | --- | --- |
| 1 | C1-O2-C3-C4 174°; C6-C7-O8-H34 179°; C12-N13-C14-C15 54°; N13-C14-C16-N17 166°; N13-C14-N21-C22 73° | 0.0 |
| 2 | C1-O2-C3-C4 176°; C6-C7-O8-H34 179°; C12-N13-C14-C15 -34°; N13-C14-C16-N17 -96°; N13-C14-N21-C22 -50° | 2.1 |
| 3 | C1-O2-C3-C4 74°; C6-C7-O8-H34 175°; C12-N13-C14-C15 31°; N13-C14-C16-N17 -90°; N13-C14-N21-C22 174° | 4.6 |
| 4 | C1-O2-C3-C4 75°; C6-C7-O8-H34 175°; C12-N13-C14-C15 -77°; N13-C14-C16-N17 142°; N13-C14-N21-C22 -171° | 12.8 |
| 5 | C1-O2-C3-C4 -176°; C6-C7-O8-H34 178°; C12-N13-C14-C15 150°; N13-C14-C16-N17 72°; N13-C14-N21-C22 40° | 15.1 |

**CO[C@]12CCC[C@H](O)O[C@@H]1CCN2[C@](C)(c1ncsn1)N(C)C**

| conformer | shape | energy above the lowest (kJ/mol) |
| --- | --- | --- |
| 1 | C1-O2-C3-C4 -178°; C6-C7-O8-H34 -70°; C12-N13-C14-C15 -60°; N13-C14-C16-N17 74°; N13-C14-N21-C22 -173°; hydrogen bond O8-H···O2 1.93 Å | 0.0 |
| 2 | C1-O2-C3-C4 33°; C6-C7-O8-H34 -171°; C12-N13-C14-C15 37°; N13-C14-C16-N17 -88°; N13-C14-N21-C22 -60° | 6.0 |
| 3 | C1-O2-C3-C4 174°; C6-C7-O8-H34 -168°; C12-N13-C14-C15 -21°; N13-C14-C16-N17 76°; N13-C14-N21-C22 -176° | 8.0 |
| 4 | C1-O2-C3-C4 175°; C6-C7-O8-H34 -172°; C12-N13-C14-C15 62°; N13-C14-C16-N17 163°; N13-C14-N21-C22 -159° | 9.0 |
| 5 | C1-O2-C3-C4 65°; C6-C7-O8-H34 -174°; C12-N13-C14-C15 29°; N13-C14-C16-N17 80°; N13-C14-N21-C22 180° | 11.1 |

**CO[C@]12CCC[C@H](O)O[C@@H]1CCN2[C@@](C)(c1ncsn1)N(C)C**

| conformer | shape | energy above the lowest (kJ/mol) |
| --- | --- | --- |
| 1 | C1-O2-C3-C4 179°; C6-C7-O8-H34 -69°; C12-N13-C14-C15 -51°; N13-C14-C16-N17 -157°; N13-C14-N21-C22 -154°; hydrogen bond O8-H···O2 1.96 Å | 0.0 |
| 2 | C1-O2-C3-C4 -65°; C6-C7-O8-H34 -162°; C12-N13-C14-C15 68°; N13-C14-C16-N17 46°; N13-C14-N21-C22 -56° | 11.9 |
| 3 | C1-O2-C3-C4 178°; C6-C7-O8-H34 -63°; C12-N13-C14-C15 63°; N13-C14-C16-N17 -110°; N13-C14-N21-C22 -177° | 14.9 |
| 4 | C1-O2-C3-C4 -65°; C6-C7-O8-H34 -97°; C12-N13-C14-C15 68°; N13-C14-C16-N17 -137°; N13-C14-N21-C22 178° | 15.5 |
| 5 | C1-O2-C3-C4 -73°; C6-C7-O8-H34 -160°; C12-N13-C14-C15 -54°; N13-C14-C16-N17 70°; N13-C14-N21-C22 -167° | 21.8 |

**CO[C@]12CCC[C@H](Sc3ccncc3)[C@H]1CSCN2**

| conformer | shape | energy above the lowest (kJ/mol) |
| --- | --- | --- |
| 1 | C1-O2-C3-C4 -57°; C6-C7-S8-C9 146°; C7-S8-C9-C10 -34°; O2 on C3 equatorial; N19 on C3 axial; S8 on C7 equatorial; C16 on C15 equatorial; O2 on C3 axial; C4 on C3 equatorial; C7 on C15 axial | 0.0 |
| 2 | C1-O2-C3-C4 -61°; C6-C7-S8-C9 76°; C7-S8-C9-C10 -130°; O2 on C3 equatorial; N19 on C3 axial; S8 on C7 equatorial; C16 on C15 equatorial; O2 on C3 axial; C4 on C3 equatorial; C7 on C15 axial | 0.0 |
| 3 | C1-O2-C3-C4 -61°; C6-C7-S8-C9 148°; C7-S8-C9-C10 -35°; O2 on C3 equatorial; N19 on C3 axial; S8 on C7 equatorial; C16 on C15 equatorial; O2 on C3 axial; C4 on C3 equatorial; C7 on C15 axial | 1.7 |
| 4 | C1-O2-C3-C4 -60°; C6-C7-S8-C9 -61°; C7-S8-C9-C10 -88°; O2 on C3 equatorial; N19 on C3 axial; S8 on C7 equatorial; C16 on C15 equatorial; O2 on C3 axial; C4 on C3 equatorial; C7 on C15 axial | 3.4 |
| 5 | C1-O2-C3-C4 71°; C6-C7-S8-C9 71°; C7-S8-C9-C10 47°; O2 on C3 equatorial; N19 on C3 axial; S8 on C7 equatorial; C16 on C15 equatorial; O2 on C3 axial; C4 on C3 equatorial; C7 on C15 axial | 5.1 |

**CO[C@]12CCC[C@H](Sc3ccncc3)[C@@H]1CSCN2**

| conformer | shape | energy above the lowest (kJ/mol) |
| --- | --- | --- |
| 1 | C1-O2-C3-C4 -55°; C6-C7-S8-C9 82°; C7-S8-C9-C10 -4°; O2 on C3 axial; N19 on C3 equatorial; S8 on C7 axial; C16 on C15 equatorial; O2 on C3 axial; C4 on C3 equatorial; C7 on C15 equatorial | 0.0 |
| 2 | C1-O2-C3-C4 -55°; C6-C7-S8-C9 79°; C7-S8-C9-C10 55°; O2 on C3 axial; N19 on C3 equatorial; S8 on C7 axial; C16 on C15 equatorial; O2 on C3 axial; C4 on C3 equatorial; C7 on C15 equatorial | 4.5 |
| 3 | C1-O2-C3-C4 -57°; C6-C7-S8-C9 80°; C7-S8-C9-C10 -127°; O2 on C3 axial; N19 on C3 equatorial; S8 on C7 axial; C16 on C15 equatorial; O2 on C3 axial; C4 on C3 equatorial; C7 on C15 equatorial | 12.7 |

**CO[C@]12CCC[C@@H](Sc3ccncc3)[C@@H]1CSCN2**

| conformer | shape | energy above the lowest (kJ/mol) |
| --- | --- | --- |
| 1 | C1-O2-C3-C4 -57°; C6-C7-S8-C9 -70°; C7-S8-C9-C10 -17°; O2 on C3 axial; N19 on C3 equatorial; S8 on C7 equatorial; C16 on C15 equatorial; O2 on C3 axial; C4 on C3 equatorial; C7 on C15 equatorial | 0.0 |
| 2 | C1-O2-C3-C4 -58°; C6-C7-S8-C9 -144°; C7-S8-C9-C10 -178°; O2 on C3 axial; N19 on C3 equatorial; S8 on C7 equatorial; C16 on C15 equatorial; O2 on C3 axial; C4 on C3 equatorial; C7 on C15 equatorial | 0.5 |
| 3 | C1-O2-C3-C4 -57°; C6-C7-S8-C9 62°; C7-S8-C9-C10 -100°; O2 on C3 axial; N19 on C3 equatorial; S8 on C7 equatorial; C16 on C15 equatorial; O2 on C3 axial; C4 on C3 equatorial; C7 on C15 equatorial | 1.4 |